## Conformers (calculated, gas phase, atoms numbered as in the SMILES, hydrogens last, ±0.004 eV)

### C(#C[C@@H]1CCN[C@@H]2COCO[C@H]12)c1ccnnn1

{"conformer": "1", "shape": "C2 on C3 equatorial; C8 on C7 equatorial; O11 on C12 axial; N6 on C7 axial; C3 on C12 equatorial", "delta_e_ev": 0.000}
{"conformer": "2", "shape": "differs in other angles", "delta_e_ev": 0.145}
{"conformer": "3", "shape": "differs in other angles", "delta_e_ev": 0.175}
{"conformer": "4", "shape": "differs in other angles", "delta_e_ev": 0.194}
{"conformer": "5", "shape": "differs in other angles", "delta_e_ev": 0.246}

### C(#C[C@@H]1CCN[C@H]2COCO[C@@H]12)c1ccnnn1

{"conformer": "1", "shape": "C2 on C3 equatorial; C8 on C7 axial; O11 on C12 equatorial; N6 on C7 equatorial; C3 on C12 axial", "delta_e_ev": 0.000}
{"conformer": "2", "shape": "differs in other angles", "delta_e_ev": 0.037}
{"conformer": "3", "shape": "differs in other angles", "delta_e_ev": 0.061}
{"conformer": "4", "shape": "differs in other angles", "delta_e_ev": 0.157}
{"conformer": "5", "shape": "differs in other angles", "delta_e_ev": 0.199}

### C(#C[C@@H]1CCN[C@H]2COCO[C@H]12)c1ccnnn1

{"conformer": "1", "shape": "differs in other angles", "delta_e_ev": 0.000}
{"conformer": "2", "shape": "differs in other angles", "delta_e_ev": 0.063}
{"conformer": "3", "shape": "differs in other angles", "delta_e_ev": 0.109}
{"conformer": "4", "shape": "differs in other angles", "delta_e_ev": 0.335}

### C#C[C@@H](C)CN

{"conformer": "1", "shape": "C2-C3-C5-N6 58°; C3-C5-N6-H14 -57°", "delta_e_ev": 0.000}
{"conformer": "2", "shape": "C2-C3-C5-N6 62°; C3-C5-N6-H14 -63°", "delta_e_ev": 0.008}
{"conformer": "3", "shape": "C2-C3-C5-N6 -60°; C3-C5-N6-H14 56°", "delta_e_ev": 0.017}
{"conformer": "4", "shape": "C2-C3-C5-N6 175°; C3-C5-N6-H14 -165°", "delta_e_ev": 0.042}
{"conformer": "5", "shape": "C2-C3-C5-N6 63°; C3-C5-N6-H14 -172°", "delta_e_ev": 0.102}